**Proton affinities of CC(=O)N(C)Cc1ccc(N)cc1, computed (gas phase, 298.15 K, ±0.6 kcal/mol)**

ion formed: atom, proton affinity (kcal/mol)
CC(=[OH+])N(C)Cc1ccc(N)cc1: O, 225.0
CC(=O)N(C)Cc1ccc([NH3+])cc1: N, 212.3